**Geometry (computed, isolated molecules, Å, at the energy minimum)**

29
C8H8N10O3
N 1.3282 3.5514 0.6563
H 1.4014 2.4309 2.3592
H -4.2603 -1.0264 1.1323
C 0.9240 4.9266 -0.8010
C -0.5725 -1.0521 -0.0400
N -2.4803 -1.7742 0.3684
O 2.0220 1.2982 0.7482
C 1.9682 2.5171 1.4366
C -2.8278 -3.2164 -1.5612
N -0.8336 -1.8705 -1.0856
O 1.7427 -2.7166 0.4520
C -2.0461 -2.3070 -0.7918
N 1.8859 4.1075 -0.4110
H -3.5312 -2.3560 2.0593
N -0.1677 4.8727 -0.0047
H 3.2020 -3.4184 -1.5014
N 0.1051 3.9883 0.9168
H 3.0161 -1.8971 -2.3028
N -3.4990 -3.9505 -2.1523
O 1.7310 -0.7584 -0.7022
N -1.5382 -0.9649 0.8666
C 2.1016 -2.0727 -0.4937
H 1.0067 5.5702 -1.6566
H -4.3279 -2.6901 0.5028
N 2.9498 -2.4499 -1.4704
N 0.7416 0.7486 0.7505
C 0.6926 -0.3190 0.0583
C -3.7351 -1.9741 1.0640
H 3.0009 2.8029 1.6035

Structure: Cn1nc(/C(=N/OCn2ncnn2)OC(N)=O)nc1C#N